Computed bond strengths (gas phase, 298.15 K, some bonds left out, ±1.8 kJ/mol)

C=CCOCO

| bond | radicals formed | bond dissociation enthalpy (kJ/mol) |
| --- | --- | --- |
| C-H | [CH]=CCOCO + [H] | 466 |
| C-H | C=[C]COCO + [H] | 457 |
| O-H | C=CCOC[O] + [H] | 439 |
| C-O | [CH2]OCC=C + [OH] | 410 |
| C-C | [CH]=C + [CH2]OCO | 409 |
| C-H | C=CCO[CH]O + [H] | 407 |
| C-O | C=CC[O] + [CH2]O | 375 |
| C-H | C=C[CH]OCO + [H] | 340 |
| C-O | [CH2]C=C + [O]CO | 291 |

CC(C=O)C(N)=O

| bond | radicals formed | bond dissociation enthalpy (kJ/mol) |
| --- | --- | --- |
| N-H | CC(C=O)C([NH])=O + [H] | 476 |
| C-H | [CH2]C(C=O)C(N)=O + [H] | 428 |
| C-N | CC([C]=O)C=O + [NH2] | 419 |
| C-H | CC([C]=O)C(N)=O + [H] | 377 |
| C-H | C[C](C=O)C(N)=O + [H] | 354 |
| C-C | [CH3] + NC(=O)[CH]C=O | 332 |
| C-C | C[CH]C(N)=O + [CH]=O | 321 |
| C-C | C[CH]C=O + N[C]=O | 320 |

ClCBBr

| bond | radicals formed | bond dissociation enthalpy (kJ/mol) |
| --- | --- | --- |
| B-Br | [BH]CCl + [Br] | 443 |
| B-H | ClC[B]Br + [H] | 433 |
| C-B | [CH2]Cl + [BH]Br | 416 |
| C-H | Cl[CH]BBr + [H] | 360 |
| C-Cl | [Cl] + [CH2]BBr | 309 |

CC(=O)NC1CC1N

| bond | radicals formed | bond dissociation enthalpy (kJ/mol) |
| --- | --- | --- |
| C-H | CC(=O)NC1[CH]C1N + [H] | 456 |
| C-N | CC([NH])=O + NC1[CH]C1 | 440 |
| C-H | CC(=O)N[C]1CC1N + [H] | 430 |
| C-H | CC(=O)NC1C[C]1N + [H] | 418 |
| C-H | [CH2]C(=O)NC1CC1N + [H] | 411 |
| C-N | CC(=O)NC1[CH]C1 + [NH2] | 407 |
| N-H | CC(=O)NC1CC1[NH] + [H] | 402 |
| C-N | C[C]=O + [NH]C1CC1N | 381 |
| C-C | [CH3] + NC1CC1N[C]=O | 369 |

Nc1cnoc1C(F)F

| bond | radicals formed | bond dissociation enthalpy (kJ/mol) |
| --- | --- | --- |
| C-H | Nc1[c]noc1C(F)F + [H] | 491 |
| C-C | Nc1[c]onc1 + F[CH]F | 469 |
| C-N | [NH2] + FC(F)c1[c]cno1 | 463 |
| C-F | Nc1cnoc1[CH]F + [F] | 436 |
| C-H | Nc1cnoc1[C](F)F + [H] | 393 |
| N-H | [NH]c1cnoc1C(F)F + [H] | 381 |

CP(C)C=CBr

| bond | radicals formed | bond dissociation enthalpy (kJ/mol) |
| --- | --- | --- |
| C-H | CP(C)C=[C]Br + [H] | 450 |
| C-H | CP(C)[C]=CBr + [H] | 421 |
| C-H | [CH2]P(C)C=CBr + [H] | 410 |
| C-P | C[P]C + [CH]=CBr | 352 |
| C-Br | [CH]=CP(C)C + [Br] | 333 |
| C-P | [CH3] + C[P]C=CBr | 294 |